Computed isomers of C6H5NO2S (gas phase, 298.15 K, ±0.8 kJ/mol)

isomer	ΔH relative to the lowest isomer listed (kJ/mol)
O=[N+]([O-])/C=C/c1cccs1	0.0
O=[N+]([O-])/C=C\c1cccs1	21.3